Bonds broken and formed (computed, isolated molecules, 298.15 K, bond dissociation enthalpies in kcal/mol, machine-learned potential, ±0.5 kcal/mol)

FN1CCOC(Cl)C1 + OO → O + OC1(Cl)CN(F)CCO1; broken H-C in FN1CCOC(Cl)C1 96.6, O-O in OO 50.1; formed H-O in O 118.6, C-O in OC1(Cl)CN(F)CCO1 100.9; ΔH 146.7 - 219.5 = -72.8 kcal/mol

N#CCOCC1CO1 + O → OCC1CO1 + N#CCO; broken C-O in N#CCOCC1CO1 85.8, O-H in O 118.6; formed C-O in OCC1CO1 93.0, O-H in N#CCO 107.3; ΔH 204.4 - 200.3 = 4.1 kcal/mol

CC(CCN)N=[N+]=[N-] + Br → CC(CCBr)N=[N+]=[N-] + N; broken C-N in CC(CCN)N=[N+]=[N-] 86.0, Br-H in Br 87.2; formed C-Br in CC(CCBr)N=[N+]=[N-] 71.9, N-H in N 107.2; ΔH 173.2 - 179.1 = -5.9 kcal/mol

NC(CBr)CC(=O)O + BrBr → NBr + O=C(O)CC(Br)CBr; broken N-C in NC(CBr)CC(=O)O 85.1, Br-Br in BrBr 46.0; formed N-Br in NBr 52.1, C-Br in O=C(O)CC(Br)CBr 67.1; ΔH 131.1 - 119.2 = 11.9 kcal/mol

OB(O)C(F)CC1CC1 + F → FF + OB(O)CCC1CC1; broken F-C in OB(O)C(F)CC1CC1 108.2, F-H in F 136.3; formed F-F in FF 38.3, C-H in OB(O)CCC1CC1 94.3; ΔH 244.5 - 132.6 = 111.9 kcal/mol

CSCC(=O)CSC + [H][H] → CSC + CSCC=O; broken C-C in CSCC(=O)CSC 77.9, H-H in [H][H] 104.1; formed C-H in CSC 93.5, C-H in CSCC=O 90.0; ΔH 182.0 - 183.5 = -1.5 kcal/mol